Computed molecules in contact (gas phase, best geometry found, against the relaxed molecules far apart, ±0.1 kcal/mol)

pair	energy gained on contact (kcal/mol)	closest contact
CCCF with Br	4.0	F···H 1.98 Å
c1ccc2ccccc2c1 with O=S=O	4.8	C···S 3.16 Å
Br with C#N	3.9	H···N 2.14 Å
Nc1ccccc1 with Clc1ccccc1	5.0	H···C 3.01 Å
F with Nc1ccccc1	10.1	H···N 1.73 Å
C/C=C/S with c1ccsc1	3.9	H···C 2.83 Å

13
CCCF and Br, energy gained on contact 4.0 kcal/mol
C 1.291 -0.224 -0.409
C 0.319 -1.029 0.441
C -0.947 -0.274 0.749
F -1.639 -0.003 -0.442
H 0.839 0.057 -1.358
H 2.190 -0.799 -0.623
H 1.589 0.691 0.102
H 0.779 -1.293 1.396
H 0.058 -1.965 -0.055
H -1.626 -0.846 1.379
H -0.738 0.689 1.216
Br -0.809 3.156 -1.304
H -1.305 1.841 -1.094

21
c1ccc2ccccc2c1 and O=S=O, energy gained on contact 4.8 kcal/mol
C 0.535 -2.573 0.052
C -0.313 -2.334 -1.053
C -0.564 -1.052 -1.467
C 0.016 0.052 -0.792
C -0.257 1.390 -1.174
C 0.292 2.439 -0.483
C 1.147 2.199 0.617
C 1.432 0.916 1.005
C 0.870 -0.188 0.317
C 1.115 -1.525 0.719
H 0.725 -3.589 0.370
H -0.765 -3.169 -1.571
H -1.219 -0.863 -2.307
H -0.917 1.569 -2.013
H 0.069 3.455 -0.774
H 1.570 3.034 1.156
H 2.078 0.729 1.852
H 1.764 -1.703 1.566
O -3.381 0.234 0.423
S -2.315 -0.035 1.342
O -1.880 1.013 2.216

5
Br and C#N, energy gained on contact 3.9 kcal/mol
Br 2.478 -0.943 -1.601
H 1.338 -0.518 -0.862
C -1.295 0.496 0.835
N -0.375 0.134 0.245
H -2.146 0.830 1.382